**Calculated tautomeric equilibria (isolated molecules, 298.15 K, machine-learned potential, ±0.5 kcal/mol)**

| tautomer A | tautomer B | ΔH (A to B) (kcal/mol) | ΔG (A to B) (kcal/mol) |
| --- | --- | --- | --- |
| CCCNC(=O)C(N)CN | CCCNC(O)=C(N)CN | 27.8 | 27.3 |
| CCCNC(=O)C(N)CN | CCCNC(O)C(=N)CN | 25.4 | 24.8 |
| CCCNC(=O)C(N)CN | CCCNC(O)C(N)=CN | 26.2 | 25.3 |
| CCCNC(=O)C(N)CN | CCCN=C(O)C(N)CN | 15.3 | 15.0 |
| Cn1ncnc1C(N)=O | Cn1ncnc1C(=N)O | 12.4 | 12.9 |
| CC([SiH3])C(=O)O | CC([SiH3])=C(O)O | 21.9 | 21.5 |